# Computed conformers (isolated molecules, atoms numbered as in the SMILES, hydrogens last, ±0.1 kcal/mol)

## CSCOC(=O)CC(C)=O

conformer: shape | energy above the lowest (kcal/mol)
- 1: C1-S2-C3-O4 73°; S2-C3-O4-C5 -104°; C3-O4-C5-O6 -4°; O4-C5-C7-C8 -86°; C5-C7-C8-C9 176° | 0.00
- 2: C1-S2-C3-O4 -84°; S2-C3-O4-C5 96°; C3-O4-C5-O6 -5°; O4-C5-C7-C8 -83°; C5-C7-C8-C9 179° | 0.98
- 3: C1-S2-C3-O4 71°; S2-C3-O4-C5 178°; C3-O4-C5-O6 0°; O4-C5-C7-C8 -174°; C5-C7-C8-C9 -68° | 1.62
- 4: C1-S2-C3-O4 -70°; S2-C3-O4-C5 172°; C3-O4-C5-O6 3°; O4-C5-C7-C8 36°; C5-C7-C8-C9 -98° | 1.69

## O=C(O)c1cnc2cn[nH]c2c1C(=O)O

- 1: O1-C2-O3-H16 1°; O1-C2-C4-C5 -165°; C11-C12-C13-O14 -9°; C12-C13-O15-H20 4°; hydrogen bond N10-H···O14 2.06 Å; hydrogen bond O15-H···O1 1.57 Å | 0.00
- 2: O1-C2-O3-H16 -1°; O1-C2-C4-C5 135°; C11-C12-C13-O14 -26°; C12-C13-O15-H20 -180° | 2.82
- 3: O1-C2-O3-H16 -6°; O1-C2-C4-C5 -55°; C11-C12-C13-O14 158°; C12-C13-O15-H20 178° | 3.59
- 4: O1-C2-O3-H16 171°; O1-C2-C4-C5 26°; C11-C12-C13-O14 156°; C12-C13-O15-H20 178°; hydrogen bond O3-H···O14 1.66 Å | 5.21
- 5: O1-C2-O3-H16 3°; O1-C2-C4-C5 38°; C11-C12-C13-O14 -12°; C12-C13-O15-H20 -7°; hydrogen bond N10-H···O14 2.12 Å | 5.24

## C[C@H](O)/C=C/B(O)O

- 1: C1-C2-O3-H13 180°; C1-C2-C4-C5 111°; C4-C5-B6-O7 177°; C5-B6-O7-H16 -1°; C5-B6-O8-H17 179° | 0.00
- 2: C1-C2-O3-H13 -176°; C1-C2-C4-C5 -119°; C4-C5-B6-O7 -179°; C5-B6-O7-H16 1°; C5-B6-O8-H17 180° | 0.24
- 3: C1-C2-O3-H13 -179°; C1-C2-C4-C5 -118°; C4-C5-B6-O7 4°; C5-B6-O7-H16 1°; C5-B6-O8-H17 0° | 2.58
- 4: C1-C2-O3-H13 -175°; C1-C2-C4-C5 -120°; C4-C5-B6-O7 1°; C5-B6-O7-H16 180°; C5-B6-O8-H17 180° | 2.59

17
C[C@H](O)/C=C/B(O)O conformer 1, 0.00 kcal/mol
C -1.8167 1.3043 1.1747
C -1.2937 -0.1085 0.9899
O -0.6147 -0.4506 2.1861
C -0.4239 -0.2015 -0.2291
C 0.9002 -0.3980 -0.2307
B 1.7225 -0.4492 -1.5487
O 3.0855 -0.5806 -1.5740
O 1.0751 -0.3571 -2.7439
H -2.3648 1.6277 0.2915
H -0.9805 1.9822 1.3368
H -2.4785 1.3462 2.0369
H -2.1486 -0.7807 0.8454
H -0.2753 -1.3430 2.0902
H -0.9403 -0.0797 -1.1767
H 1.3921 -0.4953 0.7336
H 3.4738 -0.6288 -0.7013
H 1.6878 -0.3876 -3.4809

17
C[C@H](O)/C=C/B(O)O conformer 2, 0.24 kcal/mol
C -1.0915 1.0834 -2.0346
C -0.4822 -0.1896 -1.4869
O -1.3800 -1.2432 -1.8339
C -0.3015 -0.1281 -0.0017
C 0.8772 -0.2266 0.6273
B 1.0058 -0.1536 2.1770
O 2.2049 -0.2306 2.8332
O -0.1198 -0.0121 2.9287
H -2.0528 1.2686 -1.5578
H -0.4353 1.9315 -1.8480
H -1.2507 0.9836 -3.1063
H 0.4924 -0.3625 -1.9561
H -1.0520 -2.0532 -1.4375
H -1.2119 -0.0015 0.5773
H 1.7625 -0.3586 0.0078
H 2.9537 -0.3235 2.2454
H 0.0813 0.0158 3.8661

17
C[C@H](O)/C=C/B(O)O conformer 3, 2.58 kcal/mol
C 2.2597 0.0512 -0.9916
C 1.3909 0.5185 0.1566
O 2.1352 0.2721 1.3479
C 0.0850 -0.2156 0.2009
C -1.1220 0.3491 0.0735
B -2.4805 -0.4316 0.1105
O -2.5728 -1.7667 0.3558
O -3.6713 0.1947 -0.1042
H 3.2149 0.5713 -0.9662
H 1.7713 0.2484 -1.9439
H 2.4465 -1.0184 -0.9050
H 1.1905 1.5901 0.0548
H 1.6004 0.5474 2.0955
H 0.1895 -1.2886 0.3544
H -1.1365 1.4279 -0.0748
H -1.7251 -2.1799 0.5136
H -3.5756 1.1299 -0.2779

17
C[C@H](O)/C=C/B(O)O conformer 4, 2.59 kcal/mol
C -2.3469 -0.8772 -0.6769
C -1.4727 -0.5077 0.5026
O -2.2628 0.3410 1.3361
C -0.2256 0.2012 0.0731
C 1.0174 -0.2406 0.3051
B 2.2870 0.5222 -0.1613
O 2.1323 1.7119 -0.8190
O 3.5015 -0.0434 0.1160
H -1.8221 -1.5653 -1.3369
H -2.6101 0.0186 -1.2379
H -3.2629 -1.3482 -0.3260
H -1.1944 -1.4129 1.0523
H -1.7053 0.6469 2.0548
H -0.3794 1.1396 -0.4526
H 1.1350 -1.1800 0.8377
H 2.9460 2.1420 -1.0809
H 4.2628 0.4521 -0.1862

## C[C@H](O)/C=C\B(O)O

- 1: C1-C2-O3-H13 -74°; C1-C2-C4-C5 -177°; C4-C5-B6-O7 157°; C5-B6-O7-H16 180°; C5-B6-O8-H17 -5°; hydrogen bond O8-H···O3 1.80 Å | 0.00
- 2: C1-C2-O3-H13 170°; C1-C2-C4-C5 -161°; C4-C5-B6-O7 163°; C5-B6-O7-H16 178°; C5-B6-O8-H17 180°; hydrogen bond O3-H···O8 2.17 Å | 5.33
- 3: C1-C2-O3-H13 179°; C1-C2-C4-C5 -113°; C4-C5-B6-O7 -177°; C5-B6-O7-H16 -179°; C5-B6-O8-H17 -179° | 5.57
- 4: C1-C2-O3-H13 -55°; C1-C2-C4-C5 -95°; C4-C5-B6-O7 -172°; C5-B6-O7-H16 -179°; C5-B6-O8-H17 -179° | 6.65

17
C[C@H](O)/C=C\B(O)O conformer 1, 0.00 kcal/mol
C -1.2967 1.9786 -0.7882
C -0.5525 0.6785 -0.5686
O -1.4553 -0.4391 -0.6751
C 0.1886 0.6699 0.7486
C 0.9809 -0.3196 1.1884
B 1.3524 -1.6493 0.4393
O 2.5089 -2.2573 0.8344
O 0.6172 -2.2171 -0.5486
H -2.0110 2.1482 0.0193
H -0.5992 2.8158 -0.8023
H -1.8359 1.9528 -1.7318
H 0.1514 0.5172 -1.3858
H -1.9930 -0.4566 0.1215
H 0.0517 1.5560 1.3618
H 1.4504 -0.1643 2.1545
H 2.6622 -3.0616 0.3337
H -0.2202 -1.7522 -0.7011

17
C[C@H](O)/C=C\B(O)O conformer 2, 5.33 kcal/mol
C -2.1864 0.2741 -1.3403
C -0.7757 0.1236 -0.8191
O -0.0289 -0.5471 -1.8304
C -0.7502 -0.6557 0.4760
C 0.2547 -0.6649 1.3654
B 1.6112 0.0799 1.2350
O 2.3487 0.2519 2.3712
O 2.0333 0.4964 -0.0056
H -2.6131 -0.7092 -1.5368
H -2.1880 0.8437 -2.2667
H -2.8110 0.7853 -0.6086
H -0.3408 1.1117 -0.6486
H 0.8914 -0.5005 -1.5557
H -1.6319 -1.2597 0.6719
H 0.1167 -1.2674 2.2566
H 3.1960 0.6822 2.2555
H 2.8739 0.9555 -0.0198

17
C[C@H](O)/C=C\B(O)O conformer 3, 5.57 kcal/mol
C 0.4080 -2.2150 -0.4630
C 0.3260 -1.0835 0.5410
O 0.4049 -1.6912 1.8345
C -0.9757 -0.3498 0.4151
C -1.1736 0.9112 0.0002
B -0.1270 1.9606 -0.4735
O -0.6256 3.2005 -0.7707
O 1.2018 1.6457 -0.5857
H -0.4476 -2.8800 -0.3490
H 1.3175 -2.7895 -0.2979
H 0.4146 -1.8192 -1.4768
H 1.1634 -0.4035 0.3971
H 0.3678 -0.9914 2.4896
H -1.8306 -0.9534 0.7100
H -2.2038 1.2522 -0.0181
H 0.0188 3.8397 -1.0747
H 1.7609 2.3664 -0.8781

17
C[C@H](O)/C=C\B(O)O conformer 4, 6.65 kcal/mol
C -1.3236 1.3993 -0.7040
C -1.1635 -0.0979 -0.4934
O -2.3938 -0.7818 -0.7230
C -0.6567 -0.3945 0.8904
C 0.6144 -0.5857 1.2720
B 1.8860 -0.5603 0.3791
O 3.0541 -0.9490 0.9766
O 1.8115 -0.1476 -0.9259
H -1.9931 1.8208 0.0493
H -1.7430 1.5922 -1.6899
H -0.3600 1.8986 -0.6199
H -0.4780 -0.4956 -1.2350
H -3.0633 -0.3859 -0.1599
H -1.4430 -0.4375 1.6419
H 0.7784 -0.7839 2.3258
H 3.8320 -0.9193 0.4189
H 2.6415 -0.1719 -1.4030

## OCc1cc(F)c(-c2ccccc2)o1

- 1: H15-O1-C2-C3 57°; O1-C2-C3-C4 109°; C5-C7-C8-C9 -3° | 0.00
- 2: H15-O1-C2-C3 54°; O1-C2-C3-C4 -111°; C5-C7-C8-C9 177° | 0.18
- 3: H15-O1-C2-C3 -180°; O1-C2-C3-C4 0°; C5-C7-C8-C9 0° | 1.32

## CC(=O)N(c1cn[nH]n1)P(C)C

- 1: C1-C2-N4-C5 179°; C2-N4-C5-C6 44°; C2-N4-P10-C11 118° | 0.00
- 2: C1-C2-N4-C5 -7°; C2-N4-C5-C6 111°; C2-N4-P10-C11 -51° | 0.26
- 3: C1-C2-N4-C5 180°; C2-N4-C5-C6 0°; C2-N4-P10-C11 -127° | 0.69
- 4: C1-C2-N4-C5 -14°; C2-N4-C5-C6 104°; C2-N4-P10-C11 83° | 0.86